Enthalpies of homolysis, calculated (gas phase, 298.15 K, from a machine-learned potential, ±2 kJ/mol)

NC(=O)c1ncn[nH]1

bond,radicals formed,enthalpy of homolysis (kJ/mol)
C-N,[NH2] + O=[C]c1ncn[nH]1,447
C-C,N[C]=O + [c]1ncn[nH]1,463
N-H,[NH]C(=O)c1ncn[nH]1 + [H],491
C-H,NC(=O)c1n[c]n[nH]1 + [H],499
N-H,NC(=O)C1=NC=N[N]1 + [H],480

O=C(O)CC=CC1CC1

bond,radicals formed,enthalpy of homolysis (kJ/mol)
C-O,O=[C]CC=CC1CC1 + [OH],456
C-C,O=[C]O + [CH2]C=CC1CC1,317
C-C,[CH2]C(=O)O + [CH]=CC1CC1,403
C-C,[CH]=CCC(=O)O + [CH]1CC1,462
O-H,[O]C(=O)CC=CC1CC1 + [H],457
C-H,O=C(O)[CH]C=CC1CC1 + [H],332
C-H,O=C(O)C[C]=CC1CC1 + [H],461
C-H,O=C(O)CC=[C]C1CC1 + [H],447
C-H,O=C(O)CC=C[C]1CC1 + [H],398
C-H,O=C(O)CC=CC1[CH]C1 + [H],453

C#CC1CCCC1SC

bond,radicals formed,enthalpy of homolysis (kJ/mol)
C-C,[C]#C + CSC1[CH]CCC1,509
C-S,C#CC1[CH]CCC1 + C[S],298
C-S,C#CC1CCCC1[S] + [CH3],310
C-H,[C]#CC1CCCC1SC + [H],556
C-H,C#C[C]1CCCC1SC + [H],351
C-H,C#CC1[CH]CCC1SC + [H],410
C-H,C#CC1C[CH]CC1SC + [H],405
C-H,C#CC1CC[CH]C1SC + [H],404
C-H,C#CC1CCC[C]1SC + [H],382
C-H,C#CC1CCCC1S[CH2] + [H],391

c1scc2c1CCSC2

bond,radicals formed,enthalpy of homolysis (kJ/mol)
C-H,[c]1scc2c1CCSC2 + [H],492
C-H,[c]1scc2c1CSCC2 + [H],492
C-H,[CH]1CSCc2cscc21 + [H],364
C-H,[CH]1Cc2cscc2CS1 + [H],388
C-H,[CH]1SCCc2cscc21 + [H],340

CSCC(=O)OCBr

bond,radicals formed,enthalpy of homolysis (kJ/mol)
C-S,[CH3] + O=C(C[S])OCBr,317
C-S,C[S] + [CH2]C(=O)OCBr,286
C-C,[CH2]SC + O=[C]OCBr,360
C-O,CSC[C]=O + [O]CBr,401
C-O,CSCC([O])=O + [CH2]Br,352
C-Br,[CH2]OC(=O)CSC + [Br],285
C-H,[CH2]SCC(=O)OCBr + [H],398
C-H,CS[CH]C(=O)OCBr + [H],356
C-H,CSCC(=O)O[CH]Br + [H],417

ON=Cc1cnon1

bond,radicals formed,enthalpy of homolysis (kJ/mol)
N-O,[OH] + [N]=Cc1cnon1,271
C-C,[CH]=NO + [c]1cnon1,496
O-H,[O]N=Cc1cnon1 + [H],355
C-H,ON=[C]c1cnon1 + [H],451
C-H,ON=Cc1[c]non1 + [H],504